Geometry (computed, isolated molecules, Å, at the energy minimum)

21
C9H11Cl
C -1.317 -1.807 0.517
H 1.470 2.643 0.278
H 2.728 2.005 -0.873
C -2.206 -1.456 -0.625
H 0.245 -1.297 1.808
H 1.603 -0.228 -0.860
H -3.253 -1.595 -0.363
Cl -1.960 -2.683 -1.953
H -0.893 1.696 -1.165
C 2.035 1.792 -0.074
C -0.091 0.369 0.403
C -1.968 -0.097 -1.182
H -0.206 1.116 1.199
C -1.025 0.720 -0.713
C 2.426 0.751 0.942
H 2.118 0.914 1.966
H -2.598 0.205 -2.008
C -0.377 -0.983 0.979
H 3.381 0.263 0.827
C 1.350 0.457 -0.062
H -1.462 -2.783 0.960
SMILES: Cl[C@@H]1C=C[C@H](C2CC2)C=C1